# Reaction thermochemistry, calculated (gas phase, 298.15 K, ±0.8 kcal/mol)

| reaction | type | reaction enthalpy (kcal/mol) | Gibbs energy of reaction (kcal/mol) | log10 K |
| --- | --- | --- | --- | --- |
| C[Si](C)(C)CSSCOc1ccccc1 + [H][H] -> C[Si](C)(C)CS + SCOc1ccccc1 | cleavage of the disulfide with hydrogen | -2.5 | -7.9 | 5.8 |
| C[Si](C)(C)CSSCOc1ccccc1 + ClCl -> C[Si](C)(C)CSSCOc1ccc(Cl)cc1 + Cl | chlorination of the aromatic ring | -28.8 | -28.2 | 20.7 |